Electron affinities of radicals (computed, gas phase, 298.15 K, ±2 kJ/mol)

radical: anion, electron affinity (kJ/mol)
CC(=O)[CH]NC(=O)NCC(C)=O: CC(=O)[CH-]NC(=O)NCC(C)=O, 203.0
[CH2]S(=O)COC(C)=S: [CH2-]S(=O)COC(C)=S, 209.8
CC(=S)O[CH]S(C)=O: CC(=S)O[CH-]S(C)=O, 213.2
[CH2]C(=O)CNC(=O)NCC(C)=O: [CH2-]C(=O)CNC(=O)NCC(C)=O, 233.4
FC(F)(F)OC=CC=C[S]: FC(F)(F)OC=CC=C[S-], 243.4
CC(=O)C[N]C(=O)NCC(C)=O: CC(=O)C[N-]C(=O)NCC(C)=O, 299.6
[C]#CCC(C)(C)C=O: [C-]#CCC(C)(C)C=O, 308.0
O=C([N]c1ccnnc1)c1ccc(F)c(B(O)O)c1F: O=C([N-]c1ccnnc1)c1ccc(F)c(B(O)O)c1F, 377.0
[O]B(O)c1c(F)ccc(C(=O)Nc2ccnnc2)c1F: O=C(Nc1ccnnc1)c1ccc(F)c(B([O-])O)c1F, 380.2